## Electron affinities of radicals (calculated, isolated molecules, 298.15 K, ±2 kJ/mol)

{"radical": "[CH2]C(=O)C(O)c1ccc(F)cc1", "anion": "[CH2-]C(=O)C(O)c1ccc(F)cc1", "electron_affinity_kj_per_mol": 244}
{"radical": "CC(=O)[C](O)c1ccc(F)cc1", "anion": "CC(=O)[C-](O)c1ccc(F)cc1", "electron_affinity_kj_per_mol": 173}
{"radical": "CC(=O)C([O])c1ccc(F)cc1", "anion": "CC(=O)C([O-])c1ccc(F)cc1", "electron_affinity_kj_per_mol": 267}
{"radical": "CCCC([O])(C#N)OC", "anion": "CCCC([O-])(C#N)OC", "electron_affinity_kj_per_mol": 330}